## Computed reaction thermochemistry (isolated molecules, 298.15 K, ±0.6 kcal/mol)

{"reaction": "C#CCOC(=O)C(N)O + C ⇌ C#CCOC(C)=O + NCO", "delta_h_kcal_per_mol": 3.6, "gibbs_energy_of_reaction_kcal_per_mol": 0.6, "log10_k": -0.5}
{"reaction": "C#CCOC(=O)C(N)O + ClCl ⇌ C#CCOC(=O)C(N)(O)Cl + Cl", "delta_h_kcal_per_mol": -33.5, "gibbs_energy_of_reaction_kcal_per_mol": -32.6, "log10_k": 23.9}
{"reaction": "C#CCOC(=O)C(N)O + C ⇌ C#CCOC=O + CC(N)O", "delta_h_kcal_per_mol": 6.4, "gibbs_energy_of_reaction_kcal_per_mol": 4.4, "log10_k": -3.2}
{"reaction": "C#CCOC(=O)C(N)O ⇌ C#CCOC(=O)C(N)=O + [H][H]", "delta_h_kcal_per_mol": 4.9, "gibbs_energy_of_reaction_kcal_per_mol": -3.7, "log10_k": 2.7}
{"reaction": "C#CCOC(=O)C(N)O + [H][H] ⇌ C=CCOC(=O)C(N)O", "delta_h_kcal_per_mol": -43.4, "gibbs_energy_of_reaction_kcal_per_mol": -34.4, "log10_k": 25.2}
{"reaction": "C#CCOC(=O)C(N)O + ClCl ⇌ C#CC(Cl)OC(=O)C(N)O + Cl", "delta_h_kcal_per_mol": -25.9, "gibbs_energy_of_reaction_kcal_per_mol": -25.1, "log10_k": 18.4}
{"reaction": "C#CCOC(=O)C(N)O + O ⇌ C#CCO + NC(O)C(=O)O", "delta_h_kcal_per_mol": 1.9, "gibbs_energy_of_reaction_kcal_per_mol": 1.1, "log10_k": -0.8}
{"reaction": "C#CCOC(=O)C(N)S + ClCl ⇌ C#CC(Cl)OC(=O)C(N)S + Cl", "delta_h_kcal_per_mol": -25.5, "gibbs_energy_of_reaction_kcal_per_mol": -25.1, "log10_k": 18.4}
{"reaction": "C#CCOC(=O)C(N)S + C ⇌ C#CC + COC(=O)C(N)S", "delta_h_kcal_per_mol": -0.2, "gibbs_energy_of_reaction_kcal_per_mol": -1.7, "log10_k": 1.3}
{"reaction": "C#CCOC(=O)C(N)S + ClCl ⇌ C#CCOC(=O)C(N)(S)Cl + Cl", "delta_h_kcal_per_mol": -27.6, "gibbs_energy_of_reaction_kcal_per_mol": -26.7, "log10_k": 19.6}
{"reaction": "C#CCOC(=O)C(N)S + [H][H] ⇌ C=CCOC(=O)C(N)S", "delta_h_kcal_per_mol": -43.7, "gibbs_energy_of_reaction_kcal_per_mol": -34.6, "log10_k": 25.3}
{"reaction": "C#CCOC(=O)C(N)S + O ⇌ C#CCO + NC(S)C(=O)O", "delta_h_kcal_per_mol": 3.3, "gibbs_energy_of_reaction_kcal_per_mol": 1.7, "log10_k": -1.3}
{"reaction": "C#CCOC(=O)C(N)S + C ⇌ C#C + CCOC(=O)C(N)S", "delta_h_kcal_per_mol": 1.8, "gibbs_energy_of_reaction_kcal_per_mol": 1.6, "log10_k": -1.2}
{"reaction": "C=CC(N)C(=O)OC + O ⇌ COC(=O)C(N)C(C)O", "delta_h_kcal_per_mol": -14.4, "gibbs_energy_of_reaction_kcal_per_mol": -2.4, "log10_k": 1.7}
{"reaction": "C=CC(N)C(=O)OC + C=CC=C ⇌ COC(=O)C(N)C1CC=CCC1", "delta_h_kcal_per_mol": -40.7, "gibbs_energy_of_reaction_kcal_per_mol": -25.8, "log10_k": 18.9}
{"reaction": "C=CC(N)C(=O)OC + Br ⇌ COC(=O)C(N)C(C)Br", "delta_h_kcal_per_mol": -20.6, "gibbs_energy_of_reaction_kcal_per_mol": -9.6, "log10_k": 7.0}
{"reaction": "C=CC(N)C(=O)OC + C ⇌ C=C + COC(=O)C(C)N", "delta_h_kcal_per_mol": 3.8, "gibbs_energy_of_reaction_kcal_per_mol": 2.8, "log10_k": -2.0}
{"reaction": "C=CC(N)C(=O)OC + Cl ⇌ COC(=O)C(N)C(C)Cl", "delta_h_kcal_per_mol": -18.6, "gibbs_energy_of_reaction_kcal_per_mol": -7.7, "log10_k": 5.6}
{"reaction": "C=CC(N)C(=O)OC + Br ⇌ COC(=O)C(N)CCBr", "delta_h_kcal_per_mol": -18.8, "gibbs_energy_of_reaction_kcal_per_mol": -8.0, "log10_k": 5.9}
{"reaction": "C=CC(N)C(=O)OC + O ⇌ COC(=O)C(N)CCO", "delta_h_kcal_per_mol": -10.4, "gibbs_energy_of_reaction_kcal_per_mol": 1.0, "log10_k": -0.7}
{"reaction": "C=CC(N)C(=O)OC + BrBr ⇌ COC(=O)C(N)C(Br)CBr", "delta_h_kcal_per_mol": -28.5, "gibbs_energy_of_reaction_kcal_per_mol": -16.7, "log10_k": 12.3}